Calculated tautomers (gas phase, 298.15 K, ±1.7 kJ/mol):

| tautomer A | tautomer B | ΔH (A to B) (kJ/mol) | ΔG (A to B) (kJ/mol) |
| --- | --- | --- | --- |
| OC=COCC1CC1 | O=CCOCC1CC1 | -20 | -19 |
| N=C1C=C([NH+]([O-])O)N=N1 | Nc1cc([N+](=O)[O-])[nH]n1 | -260 | -258 |
| NC1=NN=C([N+](=O)[O-])C1 | Nc1cc([N+](=O)[O-])[nH]n1 | -69 | -67 |
| Nc1cc([N+](=O)[O-])n[nH]1 | Nc1cc([N+](=O)[O-])[nH]n1 | -10 | -8 |
| N=C1CC([N+](=O)[O-])N=N1 | Nc1cc([N+](=O)[O-])[nH]n1 | -104 | -103 |